Bond lengths and angles, computed (gas phase, atoms numbered as in the SMILES, hydrogens last)

**C=C[C@H](S/C=C/OC(F)(F)F)c1ccc(F)cc1**

bond	length (Å)
C1=C2	1.332
C2-C3	1.495
C3-S4	1.839
S4-C5	1.749
C5=C6	1.329
C6-O7	1.385
O7-C8	1.348
C8-F9	1.316
C8-F10	1.334
C8-F11	1.333
C3-C12	1.507
C12:C13	1.396
C13:C14	1.389
C14:C15	1.383
C15-F16	1.342
C15:C17	1.382
C17:C18	1.390
C18:C12	1.393

angle	value (degrees)
C1-C2-C3	123.3
C2-C3-S4	110.5
C2-C3-C12	113.2
S4-C3-C12	106.8
C3-S4-C5	100.2
S4-C5-C6	119.6
C5-C6-O7	119.2
C6-O7-C8	115.4
O7-C8-F9	107.9
O7-C8-F10	112.2
O7-C8-F11	112.1
F9-C8-F10	108.7
F9-C8-F11	108.8
F10-C8-F11	107.0

**C#CN1CCNC[C@H](NC(=O)[C@@H]2NCCCO2)C1**

bond	length (Å)
C1#C2	1.208
C2-N3	1.344
N3-C4	1.465
C4-C5	1.527
C5-N6	1.451
N6-C7	1.451
C7-C8	1.541
C8-N9	1.449
N9-C10	1.350
C10=O11	1.221
C10-C12	1.546
C12-N13	1.442
N13-C14	1.462
C14-C15	1.518
C15-C16	1.514
C16-O17	1.429
C8-C18	1.525
C18-N3	1.457
O17-C12	1.409

angle	value (degrees)
C1-C2-N3	178.8
C2-N3-C4	117.0
C2-N3-C18	114.7
C4-N3-C18	118.7
N3-C4-C5	111.1
C4-C5-N6	117.0
C5-N6-C7	116.3
N6-C7-C8	114.9
C7-C8-N9	111.8
C7-C8-C18	114.6
N9-C8-C18	107.2
C8-N9-C10	121.6
N9-C10-O11	123.8
N9-C10-C12	114.6

**CO[C@H]1CC[C@H](P(C)C)CO1**

bond	length (Å)
C1-O2	1.417
O2-C3	1.382
C3-C4	1.511
C4-C5	1.526
C5-C6	1.530
C6-P7	1.852
P7-C8	1.838
P7-C9	1.839
C6-C10	1.524
C10-O11	1.418
O11-C3	1.417

angle	value (degrees)
C1-O2-C3	113.1
O2-C3-C4	108.9
O2-C3-O11	108.5
C4-C3-O11	110.7
C3-C4-C5	110.1
C4-C5-C6	110.8
C5-C6-P7	111.0
C5-C6-C10	108.7
P7-C6-C10	110.6
C6-P7-C8	99.1
C6-P7-C9	99.7
C8-P7-C9	98.3
C6-C10-O11	111.5
C10-O11-C3	111.5

**N#C[C@H]1CS[C@H](NCC2CCC2)[C@@H](C=O)C1**

bond	length (Å)
N1#C2	1.157
C2-C3	1.467
C3-C4	1.530
C4-S5	1.802
S5-C6	1.841
C6-N7	1.434
N7-C8	1.459
C8-C9	1.514
C9-C10	1.544
C10-C11	1.545
C11-C12	1.545
C6-C13	1.522
C13-C14	1.514
C14=O15	1.205
C13-C16	1.531
C16-C3	1.533
C12-C9	1.548

angle	value (degrees)
N1-C2-C3	178.4
C2-C3-C4	109.4
C2-C3-C16	109.6
C4-C3-C16	112.0
C3-C4-S5	111.7
C4-S5-C6	98.0
S5-C6-N7	112.3
S5-C6-C13	110.9
N7-C6-C13	108.8
C6-N7-C8	115.5
N7-C8-C9	111.7
C8-C9-C10	120.0
C8-C9-C12	120.6
C10-C9-C12	88.2